Computed electron affinities of radicals (isolated molecules, 298.15 K, ±2 kJ/mol)

| radical | anion | electron affinity (kJ/mol) |
| --- | --- | --- |
| CC(=O)OCOC(=O)[C](N)N(C)C | CC(=O)OCOC(=O)[C-](N)N(C)C | 116.5 |
| CC[C](O)C(=O)OCO | CC[C-](O)C(=O)OCO | 138.1 |
| N[C](F)C(=O)OCCl | N[C-](F)C(=O)OCCl | 156.3 |
| CC(=O)OCOC(=O)C([NH])N(C)C | CC(=O)OCOC(=O)C([NH-])N(C)C | 161.5 |
| N#Cc1cccc(C[CH]C(N)=O)c1 | N#Cc1cccc(C[CH-]C(N)=O)c1 | 196.3 |
| [CH2]C(=O)Nc1ccc(Br)s1 | [CH2-]C(=O)Nc1ccc(Br)s1 | 216.7 |
| CSC1=C[N]c2cc(N(C)C)ccc21 | CSc1c[n-]c2cc(N(C)C)ccc12 | 221.7 |
| C=CCCc1cccc([O])c1 | C=CCCc1cccc([O-])c1 | 223.9 |
| C#CC1CCC=CC1[S] | C#CC1CCC=CC1[S-] | 224.9 |
| [CH2]C(=O)Oc1cccc(C=C)c1OC(C)=O | C=Cc1cccc(OC([CH2-])=O)c1OC(C)=O | 225.7 |
| [CH2]C(=O)OCOC(=O)C(N)N(C)C | [CH2-]C(=O)OCOC(=O)C(N)N(C)C | 230.8 |
| [CH2]C(=O)Oc1c(C=C)cccc1OC(C)=O | C=Cc1cccc(OC(C)=O)c1OC([CH2-])=O | 235.2 |
| CCC([O])C(=O)OCO | CCC([O-])C(=O)OCO | 241.5 |
| CC(=O)[N]c1ccc(Br)s1 | CC(=O)[N-]c1ccc(Br)s1 | 263.3 |
| [C]#CC1CCC=CC1S | [C-]#CC1CCC=CC1S | 315.4 |
| N#Cc1cccc(CCC([NH])=O)c1 | N#Cc1cccc(CCC([NH-])=O)c1 | 317.5 |
| CN(C)c1ccc2ccc(C([O])=O)nc2c1 | CN(C)c1ccc2ccc(C(=O)[O-])nc2c1 | 341.0 |
| [O]c1ccnc([N+](=O)[O-])c1 | O=[N+]([O-])c1cc([O-])ccn1 | 359.2 |